Calculated bonds broken and formed (gas phase, 298.15 K, bond dissociation enthalpies in kJ/mol, from a machine-learned potential, ±2 kJ/mol)

CSN1CC(O)CC1=O + N → NN1CC(O)CC1=O + CS
Broken: N-S in CSN1CC(O)CC1=O 303.3, N-H in N 448.6
Formed: N-N in NN1CC(O)CC1=O 318.3, S-H in CS 360.3
ΔH = 751.9 - 678.6 = 73.3 kJ/mol

CSN1CC(S(C)(=O)=O)CC1=O + ClCl → Cl + CSN1CC(Cl)(S(C)(=O)=O)CC1=O
Broken: H-C in CSN1CC(S(C)(=O)=O)CC1=O 411.1, Cl-Cl in ClCl 242.0
Formed: H-Cl in Cl 431.1, C-Cl in CSN1CC(Cl)(S(C)(=O)=O)CC1=O 332.6
ΔH = 653.1 - 763.7 = -110.6 kJ/mol